**Conformers, calculated (gas phase, atoms numbered as in the SMILES, hydrogens last, machine-learned potential, ±0.1 kcal/mol)**

C=CC/C=C/N[C@H](C=C)C=O:

conformer: shape, ΔE (kcal/mol)
1: C1-C2-C3-C4 -118°; C2-C3-C4-C5 -118°; C4-C5-N6-C7 18°; C5-N6-C7-C8 -87°; N6-C7-C8-C9 -5°, 0.00
2: C1-C2-C3-C4 -117°; C2-C3-C4-C5 17°; C4-C5-N6-C7 14°; C5-N6-C7-C8 -84°; N6-C7-C8-C9 142°, 0.64
3: C1-C2-C3-C4 -124°; C2-C3-C4-C5 117°; C4-C5-N6-C7 15°; C5-N6-C7-C8 -84°; N6-C7-C8-C9 140°, 0.80
4: C1-C2-C3-C4 117°; C2-C3-C4-C5 113°; C4-C5-N6-C7 -12°; C5-N6-C7-C8 -171°; N6-C7-C8-C9 -18°, 1.63
5: C1-C2-C3-C4 9°; C2-C3-C4-C5 -118°; C4-C5-N6-C7 -12°; C5-N6-C7-C8 -171°; N6-C7-C8-C9 -18°, 1.69

C=CC/C=C\N[C@H](C=C)C=O:

1: C1-C2-C3-C4 -118°; C2-C3-C4-C5 71°; C4-C5-N6-C7 -161°; C5-N6-C7-C8 -74°; N6-C7-C8-C9 132°, 0.00
2: C1-C2-C3-C4 120°; C2-C3-C4-C5 110°; C4-C5-N6-C7 -156°; C5-N6-C7-C8 -78°; N6-C7-C8-C9 132°, 1.11
3: C1-C2-C3-C4 119°; C2-C3-C4-C5 114°; C4-C5-N6-C7 -158°; C5-N6-C7-C8 -83°; N6-C7-C8-C9 -6°, 1.26
4: C1-C2-C3-C4 -4°; C2-C3-C4-C5 -79°; C4-C5-N6-C7 177°; C5-N6-C7-C8 -64°; N6-C7-C8-C9 -11°, 1.33
5: C1-C2-C3-C4 0°; C2-C3-C4-C5 -72°; C4-C5-N6-C7 158°; C5-N6-C7-C8 -176°; N6-C7-C8-C9 -17°, 1.43

C=CC/C=C/N[C@H](C=C)S(C)(=O)=O:

1: C1-C2-C3-C4 7°; C2-C3-C4-C5 -116°; C4-C5-N6-C7 15°; C5-N6-C7-C8 -79°; N6-C7-C8-C9 -8°; hydrogen bond N6-H···O12 2.24 Å, 0.00
2: C1-C2-C3-C4 8°; C2-C3-C4-C5 -118°; C4-C5-N6-C7 -9°; C5-N6-C7-C8 -76°; N6-C7-C8-C9 -2°, 0.09
3: C1-C2-C3-C4 -119°; C2-C3-C4-C5 -115°; C4-C5-N6-C7 16°; C5-N6-C7-C8 -80°; N6-C7-C8-C9 -6°; hydrogen bond N6-H···O12 2.25 Å, 0.24
4: C1-C2-C3-C4 -119°; C2-C3-C4-C5 -122°; C4-C5-N6-C7 -8°; C5-N6-C7-C8 -78°; N6-C7-C8-C9 -1°, 0.41
5: C1-C2-C3-C4 116°; C2-C3-C4-C5 -12°; C4-C5-N6-C7 16°; C5-N6-C7-C8 -81°; N6-C7-C8-C9 -6°; hydrogen bond N6-H···O12 2.24 Å, 0.72

C=CC/C=C/N[C@H](C=C)[S@](C)=O:

1: C1-C2-C3-C4 -119°; C2-C3-C4-C5 -115°; C4-C5-N6-C7 15°; C5-N6-C7-C8 -77°; N6-C7-C8-C9 155°; hydrogen bond N6-H···O12 2.12 Å, 0.00
2: C1-C2-C3-C4 122°; C2-C3-C4-C5 -114°; C4-C5-N6-C7 15°; C5-N6-C7-C8 -77°; N6-C7-C8-C9 157°; hydrogen bond N6-H···O12 2.13 Å, 0.61
3: C1-C2-C3-C4 -122°; C2-C3-C4-C5 119°; C4-C5-N6-C7 20°; C5-N6-C7-C8 -84°; N6-C7-C8-C9 -3°; hydrogen bond N6-H···O12 2.10 Å, 0.83
4: C1-C2-C3-C4 9°; C2-C3-C4-C5 -118°; C4-C5-N6-C7 -141°; C5-N6-C7-C8 -69°; N6-C7-C8-C9 145°; hydrogen bond N6-H···O12 2.20 Å, 1.41
5: C1-C2-C3-C4 -119°; C2-C3-C4-C5 -120°; C4-C5-N6-C7 -141°; C5-N6-C7-C8 -76°; N6-C7-C8-C9 -10°; hydrogen bond N6-H···O12 2.17 Å, 1.63

C=CC/C=C/N[C@H](C=C)[S@@](C)=O:

1: C1-C2-C3-C4 8°; C2-C3-C4-C5 -117°; C4-C5-N6-C7 -9°; C5-N6-C7-C8 -72°; N6-C7-C8-C9 -8°; hydrogen bond N6-H···O12 2.24 Å, 0.00
2: C1-C2-C3-C4 -119°; C2-C3-C4-C5 -120°; C4-C5-N6-C7 -7°; C5-N6-C7-C8 -74°; N6-C7-C8-C9 -7°; hydrogen bond N6-H···O12 2.23 Å, 0.30
3: C1-C2-C3-C4 -118°; C2-C3-C4-C5 15°; C4-C5-N6-C7 13°; C5-N6-C7-C8 -79°; N6-C7-C8-C9 143°; hydrogen bond N6-H···O12 2.15 Å, 0.71
4: C1-C2-C3-C4 116°; C2-C3-C4-C5 -12°; C4-C5-N6-C7 16°; C5-N6-C7-C8 -80°; N6-C7-C8-C9 143°; hydrogen bond N6-H···O12 2.14 Å, 0.79
5: C1-C2-C3-C4 -116°; C2-C3-C4-C5 13°; C4-C5-N6-C7 -8°; C5-N6-C7-C8 -73°; N6-C7-C8-C9 -7°; hydrogen bond N6-H···O12 2.24 Å, 0.84

C=CC/C=C\N[C@H](C=C)[S@@](C)=O:

1: C1-C2-C3-C4 3°; C2-C3-C4-C5 -103°; C4-C5-N6-C7 42°; C5-N6-C7-C8 -132°; N6-C7-C8-C9 1°; hydrogen bond N6-H···O12 2.10 Å, 0.00
2: C1-C2-C3-C4 -116°; C2-C3-C4-C5 72°; C4-C5-N6-C7 -157°; C5-N6-C7-C8 -60°; N6-C7-C8-C9 134°; hydrogen bond N6-H···O12 2.29 Å, 0.51
3: C1-C2-C3-C4 122°; C2-C3-C4-C5 -67°; C4-C5-N6-C7 169°; C5-N6-C7-C8 -109°; N6-C7-C8-C9 11°, 0.73
4: C1-C2-C3-C4 117°; C2-C3-C4-C5 -71°; C4-C5-N6-C7 154°; C5-N6-C7-C8 -66°; N6-C7-C8-C9 126°, 0.83
5: C1-C2-C3-C4 0°; C2-C3-C4-C5 -75°; C4-C5-N6-C7 155°; C5-N6-C7-C8 -70°; N6-C7-C8-C9 122°, 1.25